Bond dissociation enthalpies, computed (isolated molecules, 298.15 K, ±0.02 eV)

COCC1C=C(c2ccncc2)C1:

bond: radicals formed, bond dissociation enthalpy (eV)
C-C: COCC1C=[C]C1 + [c]1ccncc1, 5.190
C-H: COCC1C=C(c2[c]cncc2)C1 + [H], 4.918
C-H: COCC1[C]=C(c2ccncc2)C1 + [H], 4.841
C-H: COCC1C=C(c2c[c]ncc2)C1 + [H], 4.650
C-H: [CH2]OCC1C=C(c2ccncc2)C1 + [H], 4.176
C-H: CO[CH]C1C=C(c2ccncc2)C1 + [H], 4.105
C-H: COCC1[CH]C(c2ccncc2)=C1 + [H], 4.010
C-O: C[O] + [CH2]C1C=C(c2ccncc2)C1, 3.706
C-H: COC[C]1C=C(c2ccncc2)C1 + [H], 3.698
C-O: [CH3] + [O]CC1C=C(c2ccncc2)C1, 3.646
C-C: [CH2]OC + [CH]1C=C(c2ccncc2)C1, 3.178

NC1SCCCC1O:

O-H: NC1SCCCC1[O] + [H], 4.676
N-H: [NH]C1SCCCC1O + [H], 4.384
C-H: NC1SCC[CH]C1O + [H], 4.340
C-H: NC1SC[CH]CC1O + [H], 4.266
C-O: NC1[CH]CCCS1 + [OH], 4.241
C-H: NC1SCCC[C]1O + [H], 4.091
C-H: NC1S[CH]CCC1O + [H], 4.055
C-H: N[C]1SCCCC1O + [H], 3.968
C-N: [NH2] + OC1[CH]SCCC1, 3.659

COCC(O)C=CC(=O)C(C)(C)C:

O-H: COCC([O])C=CC(=O)C(C)(C)C + [H], 4.747
C-H: COCC(O)[C]=CC(=O)C(C)(C)C + [H], 4.731
C-H: COCC(O)C=[C]C(=O)C(C)(C)C + [H], 4.709
C-H: [CH2]C(C)(C)C(=O)C=CC(O)COC + [H], 4.384
C-C: COC[CH]O + [CH]=CC(=O)C(C)(C)C, 4.327
C-H: [CH2]OCC(O)C=CC(=O)C(C)(C)C + [H], 4.205
C-H: CO[CH]C(O)C=CC(=O)C(C)(C)C + [H], 4.191
C-C: [CH]=CC(O)COC + CC(C)(C)[C]=O, 4.163
C-O: C[O] + [CH2]C(O)C=CC(=O)C(C)(C)C, 3.833
C-O: [CH3] + CC(C)(C)C(=O)C=CC(O)C[O], 3.665
C-C: COCC(O)C=C[C]=O + C[C](C)C, 3.517
C-O: COC[CH]C=CC(=O)C(C)(C)C + [OH], 3.511
C-C: COCC(O)C=CC(=O)[C](C)C + [CH3], 3.373
C-H: COC[C](O)C=CC(=O)C(C)(C)C + [H], 3.012
C-C: [CH2]OC + CC(C)(C)C(=O)C=C[CH]O, 2.882

CC(=O)c1ncc(C(F)(F)F)nn1:

C-F: CC(=O)c1ncc([C](F)F)nn1 + [F], 5.030
C-H: CC(=O)c1n[c]c(C(F)(F)F)nn1 + [H], 4.624
C-C: CC(=O)c1nc[c]nn1 + F[C](F)F, 4.440
C-H: [CH2]C(=O)c1ncc(C(F)(F)F)nn1 + [H], 4.135
C-C: C[C]=O + FC(F)(F)c1cn[c]nn1, 4.008
C-C: [CH3] + O=[C]c1ncc(C(F)(F)F)nn1, 3.808

C[Si](C)(C)c1ccc(OC2CCCCN2)cc1F:

C-F: C[Si](C)(C)c1[c]cc(OC2CCCCN2)cc1 + [F], 5.476
C-H: C[Si](C)(C)c1ccc(OC2CCCCN2)[c]c1F + [H], 4.949
C-H: C[Si](C)(C)c1c[c]c(OC2CCCCN2)cc1F + [H], 4.913
C-H: C[Si](C)(C)c1[c]cc(OC2CCCCN2)cc1F + [H], 4.800
C-Si: C[Si](C)C + Fc1[c]ccc(OC2CCCCN2)c1, 4.697
C-O: C[Si](C)(C)c1cc[c]cc1F + [O]C1CCCCN1, 4.364
C-H: C[Si](C)(C)c1ccc(OC2[CH]CCCN2)cc1F + [H], 4.356
C-H: [CH2][Si](C)(C)c1ccc(OC2CCCCN2)cc1F + [H], 4.284
C-H: C[Si](C)(C)c1ccc(OC2CC[CH]CN2)cc1F + [H], 4.282
C-H: C[Si](C)(C)c1ccc(OC2C[CH]CCN2)cc1F + [H], 4.206
N-H: C[Si](C)(C)c1ccc(OC2CCCC[N]2)cc1F + [H], 4.106
C-H: C[Si](C)(C)c1ccc(O[C]2CCCCN2)cc1F + [H], 3.959
C-H: C[Si](C)(C)c1ccc(OC2CCC[CH]N2)cc1F + [H], 3.940
C-Si: [CH3] + C[Si](C)c1ccc(OC2CCCCN2)cc1F, 3.924
C-O: C[Si](C)(C)c1ccc([O])cc1F + [CH]1CCCCN1, 2.805

CC(=O)c1ccc2cc(C(C)C)oc2c1:

C-H: CC(=O)c1ccc2[c]c(C(C)C)oc2c1 + [H], 5.207
C-H: CC(=O)c1[c]c2oc(C(C)C)cc2cc1 + [H], 4.946
C-H: CC(=O)c1c[c]c2cc(C(C)C)oc2c1 + [H], 4.917
C-H: CC(=O)c1[c]cc2cc(C(C)C)oc2c1 + [H], 4.868
C-C: CC(=O)c1ccc2c[c]oc2c1 + C[CH]C, 4.841
C-H: [CH2]C(C)c1cc2ccc(C(C)=O)cc2o1 + [H], 4.446
C-C: C[C]=O + CC(C)c1cc2cc[c]cc2o1, 4.290
C-H: [CH2]C(=O)c1ccc2cc(C(C)C)oc2c1 + [H], 4.195
C-C: [CH3] + CC(C)c1cc2ccc([C]=O)cc2o1, 3.670
C-H: C[C](C)c1cc2ccc(C(C)=O)cc2o1 + [H], 3.559
C-C: C[CH]c1cc2ccc(C(C)=O)cc2o1 + [CH3], 3.204